# Calculated tautomers (isolated molecules, 298.15 K, ±0.3 to 0.7 kcal/mol)

| tautomer A | tautomer B | ΔH (A to B) (kcal/mol) | ΔG (A to B) (kcal/mol) |
| --- | --- | --- | --- |
| COc1cccc(C(O)=CC(C)(C)C)c1 | COc1cccc(C(=O)CC(C)(C)C)c1 | -12.7 | -12.5 |
| CSCC=NCN=C(C)O | CSCC=NCNC(C)=O | -10.8 | -11.6 |
| C=C(O)NCN=CCSC | CSCC=NCNC(C)=O | -26.3 | -26.5 |
| COS(=O)(=O)OC=C(O)O | COS(=O)(=O)OCC(=O)O | -23.1 | -23.3 |
| C=CC1CCC(C(=N)O)C(c2ccccc2)C1 | C=CC1CCC(C(N)=O)C(c2ccccc2)C1 | -12.7 | -13.2 |
| C=CC1CCC(=C(N)O)C(c2ccccc2)C1 | C=CC1CCC(C(N)=O)C(c2ccccc2)C1 | -26.4 | -26.5 |
| CC(=O)OC=C(O)C=CC=C(O)O | CC(=O)OCC(=O)C=CCC(=O)O | -26.2 | -25.8 |
| C=C(O)OC=C(O)CC=CC(=O)O | CC(=O)OCC(=O)C=CCC(=O)O | -34.3 | -35.0 |
| CC(=O)OC=C(O)C=CCC(=O)O | CC(=O)OCC(=O)C=CCC(=O)O | -7.0 | -6.7 |
| C=C(O)OCC(=O)C=CC=C(O)O | CC(=O)OCC(=O)C=CCC(=O)O | -43.0 | -44.2 |
| COC(O)=CCC(C)C(C)(C)C | COC(=O)CCC(C)C(C)(C)C | -24.8 | -24.8 |
| OC#COc1ccccc1 | O=C=COc1ccccc1 | -31.5 | -30.8 |
| Cc1cnc(C(F)(F)F)[nH]1 | Cc1c[nH]c(C(F)(F)F)n1 | -0.5 | -0.5 |
| O=C1NCC1=CO | O=CC1CNC1=O | -6.4 | -6.8 |
| O=CC1CN=C1O | O=CC1CNC1=O | -16.7 | -17.0 |
| O=CC1=C(O)NC1 | O=CC1CNC1=O | -19.9 | -20.7 |
| OC=C1CN=C1O | O=CC1CNC1=O | -23.4 | -24.0 |
| N=C(O)c1cnc(CO)cn1 | NC(=O)c1cnc(CO)cn1 | -12.1 | -12.6 |
| C=C(O)Oc1cc(S(C)(=O)=O)cc(N(C)C)n1 | CC(=O)Oc1cc(S(C)(=O)=O)cc(N(C)C)n1 | -21.4 | -22.7 |
| C1=CC(=CCCC2CCCN2)NC=N1 | c1cc(CCCC2CCCN2)ncn1 | -12.9 | -13.9 |
| C1=CC(=CCCC2CCCN2)N=CN1 | c1cc(CCCC2CCCN2)ncn1 | -16.1 | -16.2 |